Bonds broken and formed (calculated, gas phase, 298.15 K, bond dissociation enthalpies in kJ/mol, ±3 kJ/mol)

Clc1cccc(NCCc2ccccc2)c1 + C (methane) -> CCc1ccccc1 (ethylbenzene) + CNc1cccc(Cl)c1: ΔH 25.1 kJ/mol
  broken: C-C in Clc1cccc(NCCc2ccccc2)c1 295.0, C-H in C (methane) 438.0
  formed: C-C in CCc1ccccc1 (ethylbenzene) 324.2, C-H in CNc1cccc(Cl)c1 383.7